Reaction energies (computed, gas phase, 298.15 K, from a machine-learned potential, ±0.7 kcal/mol)

reaction: ΔH (kcal/mol), ΔG (kcal/mol)
O=C=C(CO)c1ccncc1 + methane (C) ⇌ ethanol (CCO) + O=C=Cc1ccncc1: 3.3, 1.0
O=C=C(CO)c1ccncc1 + nitric acid (O[N+](=O)[O-]) ⇌ O=C=C(CO)c1ccnc([N+](=O)[O-])c1 + water (O): -28.8, -27.3
O=C=C(CO)c1ccncc1 + methane (C) ⇌ Cc1ccncc1 + O=C=CCO: 5.5, 2.4
O=C=C(CO)c1ccncc1 + chlorine (ClCl) ⇌ O=C=C(c1ccncc1)C(O)Cl + hydrogen chloride (Cl): -31.5, -30.6
CC1CCOCSC1 + chlorine (ClCl) ⇌ CC1CSCOC(Cl)C1 + hydrogen chloride (Cl): -32.6, -32.0
CC1CCOCSC1 + chlorine (ClCl) ⇌ ClCC1CCOCSC1 + hydrogen chloride (Cl): -29.0, -28.6
CC1CCOCSC1 + hydrogen peroxide (OO) ⇌ CC1CCOCS(=O)C1 + water (O): -50.8, -49.5
CCOc1cnc(O)c(F)c1N + chlorine (ClCl) ⇌ CC(Cl)Oc1cnc(O)c(F)c1N + hydrogen chloride (Cl): -31.7, -30.7
CCOc1cnc(O)c(F)c1N + nitric acid (O[N+](=O)[O-]) ⇌ CCOc1c([N+](=O)[O-])nc(O)c(F)c1N + water (O): -25.0, -23.6
CCOc1cnc(O)c(F)c1N + chlorine (ClCl) ⇌ CCOc1c(Cl)nc(O)c(F)c1N + hydrogen chloride (Cl): -28.6, -28.2
CCOc1cnc(O)c(F)c1N + chlorine (ClCl) ⇌ Nc1c(OCCCl)cnc(O)c1F + hydrogen chloride (Cl): -26.9, -26.0
(4-nitrophenyl)oxirane (O=[N+]([O-])c1ccc(C2CO2)cc1) + water (O) ⇌ O=[N+]([O-])c1ccc(C(O)CO)cc1: -21.7, -11.1
(4-nitrophenyl)oxirane (O=[N+]([O-])c1ccc(C2CO2)cc1) + nitric acid (O[N+](=O)[O-]) ⇌ O=[N+]([O-])c1ccc(C2CO2)cc1[N+](=O)[O-] + water (O): -18.9, -17.3
(4-nitrophenyl)oxirane (O=[N+]([O-])c1ccc(C2CO2)cc1) + chlorine (ClCl) ⇌ O=[N+]([O-])c1ccc(C2CO2)c(Cl)c1 + hydrogen chloride (Cl): -27.8, -27.2
(4-nitrophenyl)oxirane (O=[N+]([O-])c1ccc(C2CO2)cc1) + 3 hydrogen ([H][H]) ⇌ (4-aminophenyl)oxirane (Nc1ccc(C2CO2)cc1) + 2 water (O): -109.2, -106.1